Computed conformers (gas phase, atoms numbered as in the SMILES, hydrogens last, machine-learned potential, ±0.004 eV)

N[C@H]1CCC[C@H]2[C@@H]1[C@@H](/C=N\O)CC[C@@]2(F)C(=O)O

conformer: shape, energy above the lowest (eV)
- 1: H19-N1-C2-C3 174°; C7-C8-C9-N10 -98°; C9-N10-O11-H32 -177°; C13-C14-C16-O17 18°; C14-C16-O18-H37 -179°; N1 on C2 axial; C14 on C6 equatorial; C8 on C7 axial; C5 on C6 axial; C2 on C7 equatorial; C9 on C8 axial; F15 on C14 axial; C16 on C14 equatorial, 0.000
- 2: H19-N1-C2-C3 171°; C7-C8-C9-N10 -99°; C9-N10-O11-H32 -177°; C13-C14-C16-O17 44°; C14-C16-O18-H37 7°; N1 on C2 axial; C14 on C6 equatorial; C8 on C7 axial; C5 on C6 axial; C2 on C7 equatorial; C9 on C8 axial; F15 on C14 axial; C16 on C14 equatorial, 0.007
- 3: H19-N1-C2-C3 175°; C7-C8-C9-N10 -99°; C9-N10-O11-H32 -178°; C13-C14-C16-O17 -154°; C14-C16-O18-H37 177°; N1 on C2 axial; C14 on C6 equatorial; C8 on C7 axial; C5 on C6 axial; C2 on C7 equatorial; C9 on C8 axial; F15 on C14 axial; C16 on C14 equatorial, 0.053
- 4: H19-N1-C2-C3 -64°; C7-C8-C9-N10 -97°; C9-N10-O11-H32 -178°; C13-C14-C16-O17 -157°; C14-C16-O18-H37 177°; N1 on C2 axial; C14 on C6 equatorial; C8 on C7 axial; C5 on C6 axial; C2 on C7 equatorial; C9 on C8 axial; F15 on C14 axial; C16 on C14 equatorial, 0.094

N[C@H]1CCC[C@H]2[C@H]3C[C@H](OC(F)(F)F)CC[C@@H]3C[C@@H]21

- 1: H20-N1-C2-C3 -179°; C8-C9-O10-C11 107°; C9-O10-C11-F12 -178°; N1 on C2 equatorial; C7 on C6 equatorial; C18 on C19 equatorial; C6 on C7 equatorial; O10 on C9 axial; C18 on C17 equatorial, 0.000
- 2: H20-N1-C2-C3 59°; C8-C9-O10-C11 174°; C9-O10-C11-F12 -39°; N1 on C2 equatorial; C7 on C6 equatorial; C18 on C19 equatorial; C6 on C7 equatorial; O10 on C9 axial; C18 on C17 equatorial, 0.020
- 3: H20-N1-C2-C3 -58°; C8-C9-O10-C11 64°; C9-O10-C11-F12 159°; N1 on C2 equatorial; C7 on C6 equatorial; C18 on C19 equatorial; C6 on C7 equatorial; O10 on C9 axial; C18 on C17 equatorial, 0.039
- 4: H20-N1-C2-C3 67°; C8-C9-O10-C11 106°; C9-O10-C11-F12 -178°, 0.162
- 5: H20-N1-C2-C3 176°; C8-C9-O10-C11 93°; C9-O10-C11-F12 -56°, 0.174

N[C@H]1CCC[C@H]2[C@@H]1C[C@H]1CC[C@H](OC(F)(F)F)C[C@H]12

- 1: H20-N1-C2-C3 174°; C11-C12-O13-C14 104°; C12-O13-C14-F15 -57°, 0.000
- 2: H20-N1-C2-C3 179°; C11-C12-O13-C14 160°; C12-O13-C14-F15 -172°, 0.019
- 3: H20-N1-C2-C3 173°; C11-C12-O13-C14 169°; C12-O13-C14-F15 -45°, 0.021
- 4: H20-N1-C2-C3 -67°; C11-C12-O13-C14 100°; C12-O13-C14-F15 -56°, 0.042
- 5: H20-N1-C2-C3 54°; C11-C12-O13-C14 147°; C12-O13-C14-F15 59°, 0.044

N[C@H]1CCC[C@H]2C[C@@H](CCO)OC[C@H]21

- 1: H15-N1-C2-C3 55°; C7-C8-C9-C10 -178°; C8-C9-C10-O11 -72°; C9-C10-O11-H32 43°; hydrogen bond O11-H···O12 1.97 Å, 0.000
- 2: H15-N1-C2-C3 55°; C7-C8-C9-C10 74°; C8-C9-C10-O11 75°; C9-C10-O11-H32 -50°; hydrogen bond O11-H···O12 1.96 Å, 0.038
- 3: H15-N1-C2-C3 55°; C7-C8-C9-C10 177°; C8-C9-C10-O11 57°; C9-C10-O11-H32 -78°, 0.097
- 4: H15-N1-C2-C3 174°; C7-C8-C9-C10 -171°; C8-C9-C10-O11 64°; C9-C10-O11-H32 66°, 0.105
- 5: H15-N1-C2-C3 -51°; C7-C8-C9-C10 179°; C8-C9-C10-O11 -73°; C9-C10-O11-H32 47°; hydrogen bond O11-H···O12 1.98 Å, 0.117

N[C@H]1CCC[C@H]2C[C@@H](CCO)OC[C@@H]21

- 1: H15-N1-C2-C3 -58°; C7-C8-C9-C10 -180°; C8-C9-C10-O11 -73°; C9-C10-O11-H32 46°; N1 on C2 equatorial; C7 on C6 equatorial; C13 on C14 equatorial; C5 on C6 equatorial; C9 on C8 equatorial; C2 on C14 equatorial; hydrogen bond O11-H···O12 1.97 Å, 0.000
- 2: H15-N1-C2-C3 167°; C7-C8-C9-C10 168°; C8-C9-C10-O11 51°; C9-C10-O11-H32 -76°; N1 on C2 equatorial; C7 on C6 equatorial; C13 on C14 equatorial; C5 on C6 equatorial; C9 on C8 equatorial; C2 on C14 equatorial, 0.092
- 3: H15-N1-C2-C3 -59°; C7-C8-C9-C10 -172°; C8-C9-C10-O11 66°; C9-C10-O11-H32 67°; N1 on C2 equatorial; C7 on C6 equatorial; C13 on C14 equatorial; C5 on C6 equatorial; C9 on C8 equatorial; C2 on C14 equatorial, 0.111
- 4: H15-N1-C2-C3 -60°; C7-C8-C9-C10 -178°; C8-C9-C10-O11 177°; C9-C10-O11-H32 -61°; N1 on C2 equatorial; C7 on C6 equatorial; C13 on C14 equatorial; C5 on C6 equatorial; C9 on C8 equatorial; C2 on C14 equatorial, 0.131
- 5: H15-N1-C2-C3 -67°; C7-C8-C9-C10 -179°; C8-C9-C10-O11 175°; C9-C10-O11-H32 173°; N1 on C2 equatorial; C7 on C6 equatorial; C13 on C14 equatorial; C5 on C6 equatorial; C9 on C8 equatorial; C2 on C14 equatorial, 0.143

N[C@H]1CCC[C@H]2CC[C@H](OC(=O)c3ccccn3)[C@H]21

- 1: H20-N1-C2-C3 -173°; C8-C9-O10-C11 81°; C9-O10-C11-O12 -5°; O10-C11-C13-C14 176°; N1 on C2 equatorial; C7 on C6 equatorial; C9 on C19 axial, 0.000
- 2: H20-N1-C2-C3 66°; C8-C9-O10-C11 134°; C9-O10-C11-O12 -1°; O10-C11-C13-C14 -10°; N1 on C2 equatorial; C7 on C6 equatorial; C9 on C19 axial; hydrogen bond N1-H···O12 2.19 Å, 0.080
- 3: H20-N1-C2-C3 -82°; C8-C9-O10-C11 73°; C9-O10-C11-O12 1°; O10-C11-C13-C14 -180°; N1 on C2 equatorial; C7 on C6 equatorial; C9 on C19 axial, 0.085
- 4: H20-N1-C2-C3 -70°; C8-C9-O10-C11 -57°; C9-O10-C11-O12 3°; O10-C11-C13-C14 -177°; N1 on C2 equatorial; C7 on C6 equatorial; C9 on C19 axial, 0.125
- 5: H20-N1-C2-C3 -172°; C8-C9-O10-C11 171°; C9-O10-C11-O12 0°; O10-C11-C13-C14 176°; hydrogen bond N1-H···O12 2.06 Å, 0.150